Calculated conformers (gas phase, atoms numbered as in the SMILES, hydrogens last, ±0.004 eV):

COc1ccc([C@@H]2CCC=C2C2CC2)cc1

conformer: shape, ΔE (eV)
1: C1-O2-C3-C4 1°; C5-C6-C7-C8 65°; C10-C11-C12-C13 17°, 0.000
2: C1-O2-C3-C4 -180°; C5-C6-C7-C8 55°; C10-C11-C12-C13 -20°, 0.012
3: C1-O2-C3-C4 -180°; C5-C6-C7-C8 60°; C10-C11-C12-C13 -13°, 0.012
4: C1-O2-C3-C4 1°; C5-C6-C7-C8 58°; C10-C11-C12-C13 -17°, 0.019
5: C1-O2-C3-C4 -179°; C5-C6-C7-C8 -121°; C10-C11-C12-C13 -11°, 0.019

CP(C)COC(=N)CCN

1: C1-P2-C4-O5 -50°; P2-C4-O5-C6 103°; C4-O5-C6-N7 -1°; O5-C6-C8-C9 -72°; C6-C8-C9-N10 -62°, 0.000
2: C1-P2-C4-O5 52°; P2-C4-O5-C6 -176°; C4-O5-C6-N7 0°; O5-C6-C8-C9 77°; C6-C8-C9-N10 -73°, 0.009
3: C1-P2-C4-O5 51°; P2-C4-O5-C6 180°; C4-O5-C6-N7 1°; O5-C6-C8-C9 68°; C6-C8-C9-N10 178°, 0.019
4: C1-P2-C4-O5 -50°; P2-C4-O5-C6 -175°; C4-O5-C6-N7 1°; O5-C6-C8-C9 69°; C6-C8-C9-N10 -178°, 0.021
5: C1-P2-C4-O5 -51°; P2-C4-O5-C6 104°; C4-O5-C6-N7 -2°; O5-C6-C8-C9 -75°; C6-C8-C9-N10 180°, 0.031